**Computed conformers (gas phase, atoms numbered as in the SMILES, hydrogens last, from a machine-learned potential, ±0.4 kJ/mol)**

CC(=O)ONc1nnccc1C(C)=O:

conformer: shape, relative energy (kJ/mol)
1: C1-C2-O4-N5 172°; C2-O4-N5-C6 -68°; O4-N5-C6-N7 -19°; C10-C11-C12-C13 -6°; hydrogen bond N5-H···O14 1.96 Å, 0.0
2: C1-C2-O4-N5 -173°; C2-O4-N5-C6 89°; O4-N5-C6-N7 -22°; C10-C11-C12-C13 -6°; hydrogen bond N5-H···O14 1.95 Å, 5.7
3: C1-C2-O4-N5 -178°; C2-O4-N5-C6 -112°; O4-N5-C6-N7 131°; C10-C11-C12-C13 138°; hydrogen bond N5-H···O3 2.02 Å, 10.9
4: C1-C2-O4-N5 179°; C2-O4-N5-C6 109°; O4-N5-C6-N7 -134°; C10-C11-C12-C13 -138°; hydrogen bond N5-H···O3 2.03 Å, 11.0

CC(=O)ONc1nonc1CNC(=O)N[C@H]1CNC[C@@H](C(F)F)C1:

1: C1-C2-O4-N5 176°; C2-O4-N5-C6 -88°; O4-N5-C6-N7 139°; N9-C10-C11-N12 -39°; C10-C11-N12-C13 -76°; hydrogen bond N12-H···N18 1.91 Å, 0.0
2: C1-C2-O4-N5 -177°; C2-O4-N5-C6 -88°; O4-N5-C6-N7 156°; N9-C10-C11-N12 -90°; C10-C11-N12-C13 -164°; N15 on C16 axial; C21 on C20 axial, 2.6
3: C1-C2-O4-N5 179°; C2-O4-N5-C6 -116°; O4-N5-C6-N7 132°; N9-C10-C11-N12 2°; C10-C11-N12-C13 -174°; N15 on C16 equatorial; C21 on C20 equatorial; hydrogen bond N5-H···O3 1.99 Å, 9.8
4: C1-C2-O4-N5 -180°; C2-O4-N5-C6 -128°; O4-N5-C6-N7 134°; N9-C10-C11-N12 137°; C10-C11-N12-C13 -115°; N15 on C16 equatorial; C21 on C20 equatorial; hydrogen bond N5-H···O3 1.98 Å, 9.9
5: C1-C2-O4-N5 171°; C2-O4-N5-C6 -137°; O4-N5-C6-N7 -124°; N9-C10-C11-N12 -149°; C10-C11-N12-C13 -171°; hydrogen bond N15-H···O3 2.29 Å; hydrogen bond N18-H···O14 2.22 Å, 12.4

CC(=O)Oc1cc2ccccc2nn1:

1: C1-C2-O4-C5 -176°; C2-O4-C5-C6 -56°, 0.0
2: C1-C2-O4-C5 -19°; C2-O4-C5-C6 134°, 11.9

CC(=O)Oc1ccc(F)cc1/C=N/O:

1: C1-C2-O4-C5 -179°; C2-O4-C5-C6 -63°; C10-C11-C12-N13 4°; C12-N13-O14-H22 -179°, 0.0
2: C1-C2-O4-C5 179°; C2-O4-C5-C6 -84°; C10-C11-C12-N13 2°; C12-N13-O14-H22 -180°, 0.1
3: C1-C2-O4-C5 174°; C2-O4-C5-C6 106°; C10-C11-C12-N13 -177°; C12-N13-O14-H22 -179°, 2.2
4: C1-C2-O4-C5 1°; C2-O4-C5-C6 -95°; C10-C11-C12-N13 12°; C12-N13-O14-H22 -180°, 15.5